Calculated tautomers (gas phase, 298.15 K, ±1.9 kJ/mol)

tautomer A        tautomer B            ΔH (A to B) (kJ/mol)  ΔG (A to B) (kJ/mol)  B at equilibrium (%)
CC(C)c1ccnc(O)c1  CC(C)c1cc[nH]c(=O)c1  1.8                   1.2                   38